**Heats of reaction, calculated (gas phase, 298.15 K, ±3 kJ/mol)**

reaction	type	reaction enthalpy (kJ/mol)	ΔG (kJ/mol)
CCc1ccc2c(S(C)(=O)=O)c[nH]c2c1 + ClCl (chlorine) ⇌ CCc1ccc2c(S(C)(=O)=O)c(Cl)[nH]c2c1 + Cl (hydrogen chloride)	chlorination of the aromatic ring	-103.9	-101.2
C=CCOC(=O)CC(=O)O + Cl (hydrogen chloride) ⇌ CC(Cl)COC(=O)CC(=O)O	addition of hydrogen chloride to the C=C bond	-77.3	-31.8
c1ccnnc1 + ClCl (chlorine) ⇌ Clc1cccnn1 + Cl (hydrogen chloride)	chlorination of the aromatic ring	-121.8	-121.6